**Deprotonation enthalpies (computed, isolated molecules, 298.15 K, from a machine-learned potential, ±2 kJ/mol)**

OCc1cccc(F)n1:

| ion formed | atom | deprotonation enthalpy (kJ/mol) |
| --- | --- | --- |
| [O-]Cc1cccc(F)n1 | O | 1529.0 |

O=CCC(=O)OCC(=O)O:

| ion formed | atom | deprotonation enthalpy (kJ/mol) |
| --- | --- | --- |
| O=C[CH-]C(=O)OCC(=O)O | C | 1352.0 |
| O=CCC(=O)OCC(=O)[O-] | O | 1383.4 |
| O=CCC(=O)O[CH-]C(=O)O | C | 1494.1 |

CSCC=CCC(=O)N=[N+]=[N-]:

| ion formed | atom | deprotonation enthalpy (kJ/mol) |
| --- | --- | --- |
| CSCC=C[CH-]C(=O)N=[N+]=[N-] | C | 1418.9 |